# Dissociation curves of C=NCCOC and CC(C)=O, C···C, calculated (isolated molecules, molecules kept rigid in the shapes that they have in contact, zero with the same shapes far apart, from a machine-learned potential, ±0.1 kcal/mol)

distance (Å)	interaction energy (kcal/mol)
2.99	-3.8
3.19	-5.8
3.39	-6.2
3.59	-5.9
3.79	-5.4
4.09	-4.4
4.39	-3.5
4.89	-2.3
5.39	-1.5
6.39	-0.6
7.39	-0.2
9.39	-0.1